## Proton affinities (computed, gas phase, 298.15 K, from a machine-learned potential, ±0.02 eV)

### C=Cc1ccncc1OC(C)=O

ion formed: atom, proton affinity (eV)
C=Cc1cc[nH+]cc1OC(C)=O: N, 9.834
C=Cc1ccncc1OC(C)=[OH+]: O, 8.509

### C=Cc1ccncc1S(C)(=O)=O

C=Cc1cc[nH+]cc1S(C)(=O)=O: N, 9.508
C=Cc1ccncc1S(C)(=O)=[OH+]: O, 8.415

### C=Cc1ccncc1[N+](=O)[O-]

C=Cc1cc[nH+]cc1[N+](=O)[O-]: N, 9.261

### C=Cc1cnccc1Br

C=Cc1c[nH+]ccc1Br: N, 9.615